## Calculated enthalpies of isomers (isolated molecules, 298.15 K)

### C5H9BrO (±0.007 eV)

isomer: enthalpy above the lowest of these (eV)
- COC/C(C)=C/Br: 0.000
- COC/C(C)=C\Br: 0.031

### C11H10F3NO (±0.03 eV)

- C=Cc1cccc(C(=O)NCC(F)(F)F)c1: 0.184
- NC(=O)C/C=C/c1cccc(C(F)(F)F)c1: 0.000
- C=CCNC(=O)c1cccc(C(F)(F)F)c1: 0.388

### C7H7N7O3 (±0.03 eV)

- CN(O)c1nnnc2c(C(=O)O)nc(N)nc12: 0.000
- O=C(Nc1nnon1)N[C@H]1CCc2nonc21: 2.094
- Cc1noc(/N=C/N(CC=O)c2nnon2)n1: 1.877

### C8H18N4 (±0.01 eV)

- NCN1CN[C@H]2CNCC[C@@H]2C1: 0.000
- NCN1CN[C@H]2CNCC[C@H]2C1: 0.285

### C11H8F6O (±0.012 eV)

- O[C@H](/C=C/C(F)(F)F)c1ccc(C(F)(F)F)cc1: 0.000
- O[C@H](/C=C\C(F)(F)F)c1ccc(C(F)(F)F)cc1: 0.105

### C7H9FN6O3 (±0.012 eV)

- O=C(O[C@]12NCC[C@H]1[C@@H]2NO)n1nnnc1F: 0.013
- O=C(O[C@]12NCC[C@H]1[C@H]2NO)n1nnnc1F: 0.000

### C13H13FO2S (±0.012 eV)

- CS(=O)(=O)/C=C/C=C/C=C\c1ccc(F)cc1: 0.106
- CS(=O)(=O)/C=C/C=C\C=C\c1ccc(F)cc1: 0.057
- CS(=O)(=O)/C=C/C=C/C=C/c1ccc(F)cc1: 0.000
- CS(=O)(=O)/C=C/C=C\C=C/c1ccc(F)cc1: 0.178

### C11H11F2N3O3S (±0.013 eV)

- C#C/C(=N/OCO)c1c(CCO)ncnc1C(F)(F)S: 0.068
- C#C/C(=N\OCO)c1c(CCO)ncnc1C(F)(F)S: 0.000